Distorted molecules: computed positions (bohr), relaxed positions (bohr), forces (hartree/bohr, ±0.00018) and work on the way back, half of force times distance (hartree); atoms in the order of the SMILES, hydrogens last

FC(F)/C=C\C=C/OC(F)(F)F

17
positions, relaxed positions, forces, work
F 3.403 -5.704 3.885 3.403 -5.704 3.885 0.0008 -0.0009 0.0005 0.0000
C 1.111 -4.579 3.557 1.111 -4.579 3.557 0.0000 0.0020 -0.0010 0.0000
F -0.371 -5.365 5.509 -0.371 -5.365 5.509 -0.0004 -0.0008 0.0010 0.0000
C 1.403 -1.789 3.651 1.403 -1.789 3.651 0.0003 -0.0020 0.0012 0.0000
C 0.755 -0.186 1.802 0.755 -0.186 1.802 -0.0008 -0.0020 -0.0014 0.0000
C -0.346 -0.862 -0.618 -0.346 -0.862 -0.618 -0.0090 -0.0637 -0.0068 0.0000
C -0.951 0.825 -2.391 -0.951 0.825 -2.391 0.0017 -0.1110 0.0283 0.0000
O -0.329 2.901 -1.404 -0.533 3.368 -1.976 -0.0246 0.2054 -0.1015 0.0795
C -1.214 4.926 -3.878 -1.214 4.926 -3.878 0.0114 0.0057 0.0250 0.0000
F -3.673 4.761 -4.398 -3.673 4.761 -4.398 0.0201 -0.0102 0.0168 0.0000
F 0.026 4.413 -6.009 0.026 4.413 -6.009 -0.0028 -0.0082 0.0266 0.0000
F -0.690 7.253 -3.183 -0.690 7.253 -3.183 0.0005 -0.0184 0.0056 0.0000
H 0.299 -5.313 1.820 0.299 -5.313 1.820 -0.0001 0.0003 0.0000 0.0000
H 2.212 -1.081 5.390 2.212 -1.081 5.390 0.0000 -0.0001 0.0001 0.0000
H 1.070 1.810 2.115 1.070 1.810 2.115 0.0012 -0.0035 0.0035 0.0000
H -0.728 -2.810 -1.082 -0.728 -2.810 -1.082 0.0015 -0.0044 0.0044 0.0000
H -1.774 0.336 -4.191 -1.774 0.336 -4.191 0.0002 0.0119 -0.0022 0.0000

Sum of the work: 0.0795 hartree. Energy above the relaxed shape: 0.0990 hartree

C=CCS/C=C/C#N

15
positions, relaxed positions, forces, work
C -1.006 -2.057 3.855 -1.075 -2.027 3.935 -0.0932 0.0472 0.1199 0.0087
C 0.377 -2.918 2.168 0.348 -2.987 2.091 -0.0524 -0.0033 -0.1179 0.0054
C -0.620 -3.099 -0.453 -0.569 -3.326 -0.549 0.0852 -0.0751 -0.0228 0.0118
S 1.147 -1.527 -2.870 1.213 -1.450 -2.816 -0.0065 0.0425 0.0170 0.0019
C 0.399 1.693 -1.683 0.537 1.561 -1.721 -0.0084 -0.2355 -0.0027 0.0150
C 1.228 3.444 -2.791 1.102 3.671 -3.015 0.0851 0.2348 -0.1892 0.0425
C 0.699 6.009 -2.066 0.575 6.100 -1.982 0.0297 -0.1102 -0.0239 -0.0079
N 0.108 7.853 -1.262 0.149 8.089 -1.166 -0.0321 0.1152 0.0424 0.0150
H -0.229 -1.666 5.751 -0.343 -1.799 5.827 -0.0091 -0.0059 -0.0089 0.0006
H -3.132 -1.825 3.661 -3.013 -1.468 3.599 0.0325 0.0049 -0.0014 0.0029
H 2.112 -3.407 2.395 2.289 -3.523 2.456 0.1125 -0.0254 0.0147 0.0119
H -0.289 -5.072 -1.241 -0.285 -5.259 -1.201 -0.0049 0.0127 0.0157 -0.0009
H -2.416 -2.813 -0.909 -2.568 -2.873 -0.722 -0.0814 0.0197 0.0019 0.0058
H -0.280 1.715 -0.007 -0.327 1.681 0.131 -0.0515 0.0008 0.1106 0.0088
H 1.936 3.617 -4.895 1.970 3.611 -4.862 -0.0055 -0.0224 0.0446 0.0007

Sum of the work: 0.1221 hartree. Energy above the relaxed shape: 0.1162 hartree

OCC[C@H]1CC[C@@H](C(F)F)CC1

28
positions, relaxed positions, forces, work
O -2.685 3.089 -5.671 -2.541 3.025 -5.612 0.0318 -0.0280 -0.0247 0.0025
C -0.385 1.304 -5.851 -0.501 1.289 -5.860 -0.0777 -0.0345 0.0081 0.0047
C 1.248 1.557 -3.600 1.227 1.626 -3.607 -0.0278 0.1041 0.0267 0.0038
C -0.035 1.246 -0.867 -0.040 1.236 -1.048 -0.0245 0.0720 -0.1079 0.0095
C -1.235 -1.028 -0.643 -1.133 -1.417 -0.747 -0.0103 -0.2303 -0.0235 0.0455
C -2.314 -1.877 1.937 -2.319 -1.804 1.855 0.0439 0.2703 -0.0363 0.0112
C -0.529 -1.091 3.954 -0.490 -1.223 4.019 0.0222 -0.0808 0.0957 0.0089
C 1.547 -3.091 4.250 1.534 -3.223 4.228 -0.0082 -0.0517 0.0296 0.0031
F 0.555 -5.587 4.632 0.462 -5.525 4.665 0.0028 0.0346 -0.0100 0.0008
F 3.204 -2.893 6.306 3.062 -2.731 6.243 -0.0235 0.0170 -0.0215 0.0037
C 0.828 1.277 3.807 0.661 1.408 3.686 -0.1764 0.0187 -0.2116 0.0288
C 1.655 1.877 0.996 1.833 1.778 1.079 0.0987 0.0637 0.1191 0.0106
H -3.597 2.883 -7.295 -3.608 2.865 -7.063 0.0149 0.0021 0.0248 0.0028
H 0.608 1.551 -7.580 0.556 1.656 -7.597 0.0084 0.0093 -0.0134 0.0004
H -1.248 -0.729 -5.922 -1.210 -0.650 -5.951 0.0148 0.0334 -0.0004 0.0016
H 1.948 3.746 -3.722 2.023 3.531 -3.679 -0.0140 -0.0481 0.0082 0.0048
H 2.901 0.548 -3.815 2.807 0.304 -3.801 0.0335 -0.0312 0.0007 0.0022
H -1.601 2.568 -0.688 -1.599 2.587 -0.893 -0.0045 0.0150 -0.0112 0.0013
H -2.430 -1.908 -2.253 -2.565 -1.769 -2.187 0.0068 0.0373 0.0249 0.0030
H 0.365 -3.040 -1.095 0.370 -2.806 -1.065 -0.0246 0.0560 0.0137 0.0067
H -3.041 -3.417 2.058 -3.048 -3.721 2.041 -0.0770 -0.1922 0.0113 0.0294
H -3.956 -0.391 2.128 -3.931 -0.529 2.040 0.0189 -0.0268 0.0034 0.0019
H -1.423 -1.220 5.939 -1.508 -1.302 5.814 0.0030 0.0041 -0.0290 0.0015
H 2.647 -3.206 2.602 2.741 -3.414 2.574 0.0197 -0.0041 -0.0195 0.0016
H -0.775 2.610 3.987 -0.853 2.790 3.937 -0.0012 0.0055 0.0015 0.0005
H 1.736 1.802 5.136 2.049 1.765 5.166 0.1411 0.0514 0.1659 0.0236
H 2.562 3.948 0.981 2.537 3.711 0.909 -0.0303 -0.0399 -0.0053 0.0053
H 3.300 0.812 0.975 3.482 0.544 0.855 0.0395 -0.0268 -0.0194 0.0083

Sum of the work: 0.2280 hartree. Energy above the relaxed shape: 0.2246 hartree

C/N=C/C1CCC1

18
positions, relaxed positions, forces, work
C -5.612 -1.552 2.416 -5.439 -1.454 2.502 0.1079 0.0637 0.0330 0.0139
N -3.467 -1.456 0.534 -3.568 -1.588 0.506 -0.0593 -0.0338 -0.0196 0.0055
C -1.479 -0.205 0.725 -1.544 -0.343 0.828 -0.0263 -0.0146 0.0705 0.0055
C 0.534 -0.434 -1.033 0.535 -0.313 -1.054 0.0335 0.0559 0.0070 0.0033
C 1.503 2.383 -1.838 1.559 2.287 -1.935 0.0420 -0.0947 -0.0217 0.0068
C 4.169 1.071 -1.791 4.239 1.141 -1.935 0.0340 0.0172 0.0278 -0.0002
C 3.156 -1.231 0.102 3.245 -0.913 -0.119 0.0140 0.0676 -0.0223 0.0138
H -5.751 -3.415 3.162 -5.811 -3.355 3.200 -0.0058 -0.0110 0.0028 -0.0001
H -7.202 -0.774 1.578 -7.202 -0.734 1.724 -0.0322 0.0070 -0.0140 -0.0009
H -4.822 -0.054 4.039 -4.856 -0.252 4.086 -0.0306 -0.0389 -0.0275 0.0037
H -1.139 0.674 2.651 -1.234 0.784 2.549 0.0047 0.0066 -0.0192 0.0011
H 0.123 -1.402 -2.703 0.023 -1.493 -2.660 -0.0119 -0.0195 -0.0207 0.0010
H 1.154 3.822 -0.627 1.353 3.687 -0.435 -0.0065 0.0368 0.0493 0.0016
H 1.035 3.033 -3.652 0.810 3.058 -3.686 -0.0127 0.0030 -0.0267 0.0019
H 5.945 2.282 -1.298 5.796 2.319 -1.300 -0.0319 -0.0210 0.0027 0.0020
H 4.697 0.362 -3.640 4.705 0.342 -3.774 -0.0083 -0.0068 -0.0036 0.0003
H 3.904 -3.110 -0.452 3.921 -2.840 -0.339 -0.0072 0.0124 0.0177 0.0026
H 3.389 -0.403 2.136 3.473 -0.334 1.847 -0.0033 -0.0299 -0.0355 0.0040

Sum of the work: 0.0658 hartree. Energy above the relaxed shape: 0.0693 hartree

NC(=O)[C@H]1C=C[C@@H](c2ccncc2)C=C1

27
positions, relaxed positions, forces, work
N -4.611 0.754 2.575 -4.676 0.821 2.663 -0.1706 0.0469 -0.0179 0.0063
C -3.910 2.962 3.113 -3.761 3.137 3.268 0.1021 0.1052 0.0265 0.0189
O -5.111 4.815 3.517 -5.102 4.968 3.602 -0.0481 0.0232 0.0035 0.0017
C -0.743 3.717 3.243 -0.870 3.349 3.373 -0.1255 -0.2286 0.2584 0.0668
C 0.390 0.718 4.389 0.426 0.941 4.105 0.0931 0.1029 -0.2962 0.0552
C 2.184 -0.279 2.522 1.979 -0.328 2.580 -0.0906 -0.0341 0.1863 0.0155
C 2.583 0.208 0.041 2.633 0.497 -0.059 0.0429 0.1423 -0.0806 0.0257
C 1.720 -1.595 -1.772 1.773 -1.498 -1.933 0.0081 -0.0533 -0.0314 0.0002
C -0.938 -1.572 -2.561 -0.734 -1.644 -2.725 0.1371 -0.1209 -0.0438 0.0219
C -1.417 -3.514 -4.351 -1.438 -3.551 -4.382 -0.0268 -0.0056 -0.0361 0.0009
N 0.217 -5.324 -5.588 0.150 -5.294 -5.287 -0.0058 0.0636 0.0762 0.0126
C 2.611 -5.181 -4.555 2.548 -5.136 -4.524 -0.1041 0.1224 0.0723 0.0072
C 3.685 -3.520 -2.638 3.440 -3.298 -2.873 -0.2555 0.0202 -0.0565 0.0402
C 1.709 3.135 -0.619 1.555 3.047 -0.669 -0.0588 -0.0134 0.0372 0.0042
C 0.007 4.356 1.180 0.006 4.321 0.852 0.1482 0.0975 -0.3767 0.0600
H -6.609 0.605 2.431 -6.557 0.593 2.579 0.0404 -0.0048 0.0022 0.0012
H -3.641 -0.602 2.510 -3.532 -0.685 2.529 0.0966 -0.1292 -0.0075 0.0106
H -0.515 4.727 4.832 -0.532 4.795 4.805 -0.0039 0.0489 0.0516 0.0010
H 0.094 0.205 6.014 0.055 0.224 5.988 -0.0283 -0.0571 0.1743 -0.0023
H 2.912 -2.092 3.145 2.845 -2.065 3.232 0.0081 -0.0040 0.0016 -0.0003
H 4.622 0.528 -0.210 4.695 0.596 -0.209 0.0037 -0.0134 -0.0002 -0.0003
H -2.194 -0.232 -2.300 -2.112 -0.276 -2.082 -0.0568 0.0638 0.0239 -0.0011
H -3.477 -3.400 -5.059 -3.376 -3.686 -5.026 0.0366 -0.0134 0.0038 0.0038
H 3.682 -6.394 -5.190 3.823 -6.550 -5.274 0.1120 -0.1239 -0.0712 0.0206
H 5.455 -3.490 -2.420 5.414 -3.273 -2.339 0.1361 0.0071 0.0302 -0.0008
H 1.891 3.861 -2.654 2.077 3.851 -2.480 -0.0001 -0.0111 0.0373 0.0033
H -0.683 6.222 0.143 -0.729 6.144 0.287 0.0099 -0.0313 0.0332 0.0034

Sum of the work: 0.3764 hartree. Energy above the relaxed shape: 0.3637 hartree